Geometry and vibrations (calculated, isolated molecules, Å, at the energy minimum)

OC[C@H]1CCC[C@H](Cl)C1, C7H13ClO

Frequencies (harmonic, cm-1): 97, 108, 140, 212, 237, 271, 320, 347, 359, 437, 480, 567, 638, 700, 793, 870, 874, 899, 904, 969, 994, 1003, 1058, 1083, 1116, 1132, 1139, 1170, 1188, 1230, 1254, 1285, 1300, 1306, 1325, 1346, 1364, 1385, 1396, 1400, 1420, 1452, 1478, 1486, 1497, 1507, 1523, 2999, 3024, 3029, 3032, 3040, 3041, 3044, 3077, 3090, 3091, 3097, 3106, 3865
Zero-point energy: 512 kJ/mol
Entropy at 298.15 K (vibrations below 60 cm^-1 counted as 60): 393.0 J/(mol K)
Rotational constants (GHz): 2.258, 0.897, 0.772

22
OC[C@H]1CCC[C@H](Cl)C1
C -0.473 -0.748 0.182
C 1.407 1.525 0.237
H 2.789 0.114 -0.612
H -1.238 1.117 -0.546
H -1.849 0.684 1.048
C 1.892 0.099 0.008
H -0.254 -1.201 1.154
H -1.202 -2.618 -0.577
H 2.165 2.124 0.742
C 0.110 1.568 1.028
H 0.579 -0.347 -1.643
C -0.959 0.680 0.417
H 1.203 1.999 -0.728
Cl 0.422 1.064 2.737
O -1.895 -1.028 -1.718
C 0.807 -0.745 -0.651
C -1.561 -1.591 -0.454
H 1.157 -1.770 -0.791
H 2.171 -0.343 0.966
H -0.251 2.589 1.118
H -2.440 -1.609 0.199
H -2.582 -1.563 -2.116

CN(C[N+](=O)[O-])C(=O)CP(C)C, C6H13N2O3P

Frequencies (harmonic, cm-1): 33, 41, 46, 66, 84, 130, 158, 175, 186, 202, 220, 252, 279, 331, 355, 417, 429, 535, 560, 581, 648, 696, 699, 732, 783, 804, 821, 847, 892, 910, 951, 970, 982, 1086, 1104, 1153, 1202, 1213, 1274, 1321, 1337, 1353, 1360, 1406, 1415, 1454, 1462, 1463, 1470, 1476, 1478, 1481, 1511, 1530, 1628, 1739, 3027, 3032, 3041, 3063, 3117, 3119, 3121, 3121, 3126, 3127, 3134, 3148, 3195
Zero-point energy: 527 kJ/mol
Entropy at 298.15 K (vibrations below 60 cm^-1 counted as 60): 506.2 J/(mol K)
Rotational constants (GHz): 2.027, 0.383, 0.364

25
CN(C[N+](=O)[O-])C(=O)CP(C)C
C -1.165 1.873 1.686
P 0.043 -1.863 -0.824
H 0.620 -0.918 1.782
H 1.102 0.159 -1.728
H 0.945 -3.652 -2.180
H -0.008 0.082 3.081
H -1.723 -2.440 -2.369
H -1.987 -0.839 -1.674
C 0.490 0.108 2.115
H -1.605 1.624 2.646
H 1.722 -0.254 -0.116
O -0.752 1.593 -0.914
C -0.141 0.836 -0.183
H -1.921 2.169 0.968
O -1.005 4.071 2.434
H 1.520 -2.083 -2.777
C -1.235 -1.508 -2.089
C 0.826 -0.177 -0.730
H -0.807 -1.042 -2.977
O 0.817 3.162 1.678
N -0.360 0.833 1.182
H 1.459 0.593 2.236
N -0.369 3.151 1.951
C 1.307 -2.669 -1.882
H 2.228 -2.808 -1.317

C=C[C@H](N/C=C\C(C)=O)C(=O)OC, C9H13NO3

Frequencies (harmonic, cm-1): 21, 33, 46, 61, 70, 75, 115, 142, 156, 180, 248, 281, 307, 338, 360, 376, 404, 462, 534, 614, 656, 707, 723, 743, 754, 808, 898, 921, 949, 962, 988, 995, 1016, 1045, 1049, 1144, 1153, 1186, 1192, 1213, 1231, 1236, 1305, 1319, 1322, 1335, 1390, 1421, 1458, 1474, 1482, 1487, 1497, 1508, 1522, 1637, 1688, 1711, 1807, 3044, 3058, 3069, 3116, 3146, 3153, 3160, 3161, 3166, 3186, 3216, 3242, 3473
Zero-point energy: 556 kJ/mol
Entropy at 298.15 K (vibrations below 60 cm^-1 counted as 60): 519.4 J/(mol K)
Rotational constants (GHz): 1.423, 0.389, 0.324

26
C=C[C@H](N/C=C\C(C)=O)C(=O)OC
C 0.242 -0.527 1.005
O 1.519 1.513 1.157
C 0.947 -2.919 1.177
H -1.492 2.221 -4.493
H 3.110 1.172 3.200
C 2.139 1.124 3.684
C 1.123 -1.703 0.667
H -1.691 -1.472 -0.405
C -1.862 -0.127 -2.031
H -3.068 1.800 -3.797
N -0.353 0.065 -0.167
O 1.280 0.217 2.979
H 0.047 0.904 -0.579
C -1.324 -0.557 -0.856
H -2.147 0.570 -4.654
H 1.911 -1.504 -0.050
H -2.655 -0.707 -2.476
C -2.059 1.437 -4.001
H 1.699 2.118 3.704
H 2.226 0.721 4.686
C 1.074 0.536 1.699
H -0.533 -0.855 1.701
H 0.157 -3.119 1.889
C -1.391 1.066 -2.700
H 1.591 -3.741 0.901
O -0.489 1.769 -2.241